Tautomers (computed, gas phase, 298.15 K, ±2 kJ/mol):

| tautomer A | tautomer B | ΔH (A to B) (kJ/mol) | ΔG (A to B) (kJ/mol) |
| --- | --- | --- | --- |
| COC(=O)c1nc(C(N)=O)c[nH]1 | COC(=O)c1ncc(C(=N)O)[nH]1 | 63.9 | 65.2 |
| COC(=O)c1nc(C(N)=O)c[nH]1 | COC(=O)c1nc(C(=N)O)c[nH]1 | 54.4 | 56.0 |
| COC(=O)c1nc(C(N)=O)c[nH]1 | COC(=O)c1ncc(C(N)=O)[nH]1 | 11.3 | 8.1 |
| COC(=O)c1nc(C(N)=O)c[nH]1 | COC(=O)C1N=CC(C(N)=O)=N1 | 105.0 | 103.6 |
| NC1NCCC1C=NO | NC1NCCC1CN=O | 63.9 | 63.5 |
| CSc1nc(NC(C)=O)co1 | C=C(O)Nc1coc(SC)n1 | 106.8 | 108.1 |
| CSc1nc(NC(C)=O)co1 | CSc1nc(N=C(C)O)co1 | 28.9 | 32.8 |
| CC(=O)OCPc1ccc(F)cc1 | C=C(O)OCPc1ccc(F)cc1 | 112.0 | 114.9 |
| C#Cc1cnc(C(C)C)nc1 | C#CC1=CNC(=C(C)C)N=C1 | 88.5 | 85.4 |